Geometry of O=C(NCF)c1cccc(Br)c1, C8H7BrFNO, calculated (isolated molecules, Å, at the energy minimum)

19
C8H7BrFNO
O -0.78 0.80 2.12
C -0.02 0.63 1.18
N 1.22 1.20 1.13
C 1.64 2.17 2.08
F 1.39 3.45 1.61
C -0.39 -0.25 0.03
C -1.33 -1.25 0.26
C -1.71 -2.10 -0.77
C -1.17 -1.95 -2.04
C -0.25 -0.93 -2.27
Br 0.47 -0.69 -4.00
C 0.15 -0.08 -1.24
H 1.82 1.00 0.34
H 2.71 2.09 2.25
H 1.06 2.03 2.99
H -1.75 -1.35 1.25
H -2.44 -2.88 -0.59
H -1.47 -2.60 -2.85
H 0.84 0.72 -1.47

Rotational constants (GHz): 1.130, 0.312, 0.249